Bond dissociation enthalpies (calculated, gas phase, 298.15 K, ±1.9 kJ/mol)

CSCNC1CCCO1:

bond: radicals formed; bond dissociation enthalpy (kJ/mol)
C-S: [CH3] (methyl radical) + [S]CNC1CCCO1; 307.7
C-S: C[S] + [CH2]NC1CCCO1; 284.7
C-N: [CH2]SC + [NH]C1CCCO1; 325.8
C-N: CSC[NH] + [CH]1CCCO1; 353.0
C-H: [CH2]SCNC1CCCO1 + [H] (hydrogen atom); 395.1
C-H: CS[CH]NC1CCCO1 + [H] (hydrogen atom); 378.9
N-H: CSC[N]C1CCCO1 + [H] (hydrogen atom); 408.8
C-H: CSCN[C]1CCCO1 + [H] (hydrogen atom); 393.1
C-H: CSCNC1[CH]CCO1 + [H] (hydrogen atom); 413.3
C-H: CSCNC1C[CH]CO1 + [H] (hydrogen atom); 410.3
C-H: CSCNC1CC[CH]O1 + [H] (hydrogen atom); 392.5

CSc1csc(C)n1:

C-S: [CH3] (methyl radical) + Cc1nc([S])cs1; 279.1
C-S: C[S] + Cc1n[c]cs1; 369.6
C-C: CSc1cs[c]n1 + [CH3] (methyl radical); 436.8
C-H: [CH2]Sc1csc(C)n1 + [H] (hydrogen atom); 396.4
C-H: CSc1[c]sc(C)n1 + [H] (hydrogen atom); 498.5
C-H: [CH2]c1nc(SC)cs1 + [H] (hydrogen atom); 366.4

CC#CC=CC[SiH3]:

C-C: [CH3] (methyl radical) + [C]#CC=CC[SiH3]; 507.8
C-C: [C]#CC + [CH]=CC[SiH3]; 583.6
C-C: [CH]=CC#CC + [CH2][SiH3]; 429.0
C-Si: [CH2]C=CC#CC + [SiH3]; 289.4
C-H: [CH2]C#CC=CC[SiH3] + [H] (hydrogen atom); 364.9
C-H: CC#C[C]=CC[SiH3] + [H] (hydrogen atom); 428.5
C-H: CC#CC=[C]C[SiH3] + [H] (hydrogen atom); 459.7
C-H: CC#CC=C[CH][SiH3] + [H] (hydrogen atom); 343.8
Si-H: CC#CC=CC[SiH2] + [H] (hydrogen atom); 384.6

NC=Cc1ccco1:

C-N: [NH2] (amino radical) + [CH]=Cc1ccco1; 443.2
C-C: [CH]=CN + [c]1ccco1; 543.7
N-H: [NH]C=Cc1ccco1 + [H] (hydrogen atom); 343.9
C-H: N[C]=Cc1ccco1 + [H] (hydrogen atom); 456.3
C-H: NC=[C]c1ccco1 + [H] (hydrogen atom); 447.4
C-H: NC=Cc1[c]cco1 + [H] (hydrogen atom); 500.3
C-H: NC=Cc1c[c]co1 + [H] (hydrogen atom); 500.9
C-H: NC=Cc1cc[c]o1 + [H] (hydrogen atom); 501.6

CN(C)CC(=O)CO:

C-N: [CH3] (methyl radical) + C[N]CC(=O)CO; 328.5
C-N: C[N]C + [CH2]C(=O)CO; 305.8
C-C: [CH2]N(C)C + O=[C]CO; 325.3
C-C: CN(C)C[C]=O + [CH2]O; 339.7
C-O: [CH2]C(=O)CN(C)C + [OH] (hydroxyl radical); 374.9
C-H: [CH2]N(C)CC(=O)CO + [H] (hydrogen atom); 390.9
C-H: CN(C)[CH]C(=O)CO + [H] (hydrogen atom); 324.0
C-H: CN(C)CC(=O)[CH]O + [H] (hydrogen atom); 333.4
O-H: CN(C)CC(=O)C[O] + [H] (hydrogen atom); 453.4

FC(F)C1NCCO1:

C-F: [F] (fluorine atom) + F[CH]C1NCCO1; 503.5
C-C: F[CH]F + [CH]1NCCO1; 370.9
C-H: F[C](F)C1NCCO1 + [H] (hydrogen atom); 427.9
C-H: FC(F)[C]1NCCO1 + [H] (hydrogen atom); 386.4
N-H: FC(F)C1[N]CCO1 + [H] (hydrogen atom); 394.0
C-H: FC(F)C1N[CH]CO1 + [H] (hydrogen atom); 393.5
C-H: FC(F)C1NC[CH]O1 + [H] (hydrogen atom); 398.3

N#Cc1cc(O)n[nH]1:

C-C: [C]#N + Oc1c[c][nH]n1; 575.4
C-O: N#Cc1c[c]n[nH]1 + [OH] (hydroxyl radical); 493.8
C-H: N#Cc1[c]c(O)n[nH]1 + [H] (hydrogen atom); 515.1
O-H: N#Cc1cc([O])n[nH]1 + [H] (hydrogen atom); 378.8
N-H: N#CC1=CC(O)=N[N]1 + [H] (hydrogen atom); 413.6

CC(=O)OC(C)C#N:

C-C: [CH3] (methyl radical) + CC(C#N)O[C]=O; 401.7
C-O: C[C]=O (acetyl radical) + CC([O])C#N; 422.0
C-O: CC([O])=O + C[CH]C#N; 322.9
C-C: CC(=O)O[CH]C#N + [CH3] (methyl radical); 345.0
C-C: C[CH]OC(C)=O + [C]#N; 477.2
C-H: [CH2]C(=O)OC(C)C#N + [H] (hydrogen atom); 412.7
C-H: C[C](C#N)OC(C)=O + [H] (hydrogen atom); 385.3
C-H: [CH2]C(C#N)OC(C)=O + [H] (hydrogen atom); 434.7